**Effects of one substituent (computed, gas phase, 298.15 K, ±0.6 kcal/mol)**

Bond dissociation enthalpy:

substituent,molecule,product,bond dissociation enthalpy (kcal/mol)
ethynyl,C#Cc1cc2cccc(C(=O)OC)c2[nH]1,C#Cc1cc2c[c]cc(C(=O)OC)c2[nH]1 + [H],113.4
hydroxy,COC(=O)c1cccc2cc(O)[nH]c12,COC(=O)c1c[c]cc2cc(O)[nH]c12 + [H],113.2
methylsulfonyl,COC(=O)c1cccc2cc(S(C)(=O)=O)[nH]c12,COC(=O)c1c[c]cc2cc(S(C)(=O)=O)[nH]c12 + [H],113.6
chloro,COC(=O)c1cccc2cc(Cl)[nH]c12,COC(=O)c1c[c]cc2cc(Cl)[nH]c12 + [H],113.4
acetyl,COC(=O)c1cccc2cc(C(C)=O)[nH]c12,COC(=O)c1c[c]cc2cc(C(C)=O)[nH]c12 + [H],113.5

substituent,molecule,product,bond dissociation enthalpy (kcal/mol)
bromo,C=CCC(Br)CO,C=C[CH]C(Br)CO + [H],84.8
hydroxymethyl,C=CCC(CO)CO,C=C[CH]C(CO)CO + [H],86.8
H,C=CCCCO,C=C[CH]CCO + [H],86.0
hydroxy,C=CCC(O)CO,C=C[CH]C(O)CO + [H],87.7
trifluoromethoxy,C=CCC(CO)OC(F)(F)F,C=C[CH]C(CO)OC(F)(F)F + [H],89.2

Proton affinity:

substituent,molecule,product,proton affinity (kcal/mol)
trifluoromethyl,O=CCC(=O)c1cccc(C(F)(F)F)c1,O=CCC(=[OH+])c1cccc(C(F)(F)F)c1,204.9
ethyl,CCc1cccc(C(=O)CC=O)c1,CCc1cccc(C(=[OH+])CC=O)c1,212.2
cyclopropyl,O=CCC(=O)c1cccc(C2CC2)c1,O=CCC(=[OH+])c1cccc(C2CC2)c1,212.8
H,O=CCC(=O)c1ccccc1,O=CCC(=[OH+])c1ccccc1,210.1
benzyl,O=CCC(=O)c1cccc(Cc2ccccc2)c1,O=CCC(=[OH+])c1cccc(Cc2ccccc2)c1,213.2